**Computed enthalpies of homolysis (gas phase, 298.15 K, some bonds left out, from a machine-learned potential, ±0.02 eV)**

C#CCC(C)(C)N

bond,radicals formed,enthalpy of homolysis (eV)
C-H,[C]#CCC(C)(C)N + [H] (hydrogen atom),5.769
C-C,[C]#C + [CH2]C(C)(C)N,5.482
C-H,C#CCC([CH2])(C)N + [H] (hydrogen atom),4.460
N-H,C#CCC(C)(C)[NH] + [H] (hydrogen atom),4.393
C-H,C#C[CH]C(C)(C)N + [H] (hydrogen atom),3.913
C-N,C#CC[C](C)C + [NH2] (amino radical),3.800
C-C,C#CC[C](C)N + [CH3] (methyl radical),3.610
C-C,C#C[CH2] + C[C](C)N,3.142

CC(=O)OC1CNCCO1

bond,radicals formed,enthalpy of homolysis (eV)
C-H,[CH2]C(=O)OC1CNCCO1 + [H] (hydrogen atom),4.230
C-H,CC(=O)O[C]1CNCCO1 + [H] (hydrogen atom),4.210
C-H,CC(=O)OC1CNC[CH]O1 + [H] (hydrogen atom),4.208
N-H,CC(=O)OC1C[N]CCO1 + [H] (hydrogen atom),4.080
C-O,C[C]=O (acetyl radical) + [O]C1CNCCO1,4.040
C-C,[CH3] (methyl radical) + O=[C]OC1CNCCO1,4.014
C-O,CC([O])=O + [CH]1CNCCO1,3.903

COCPC(F)F

bond,radicals formed,enthalpy of homolysis (eV)
C-F,COCP[CH]F + [F] (fluorine atom),4.986
C-H,COCP[C](F)F + [H] (hydrogen atom),4.241
C-H,[CH2]OCPC(F)F + [H] (hydrogen atom),4.212
C-H,CO[CH]PC(F)F + [H] (hydrogen atom),3.949
P-H,COC[P]C(F)F + [H] (hydrogen atom),3.607
C-O,C[O] (methoxy radical) + [CH2]PC(F)F,3.479
C-O,[CH3] (methyl radical) + [O]CPC(F)F,3.397
C-P,COC[PH] + F[CH]F,3.107
C-P,[CH2]OC + FC(F)[PH],2.989

CN(C)c1ccc(C(N)=O)[nH]1

bond,radicals formed,enthalpy of homolysis (eV)
C-H,CN(C)c1[c]cc(C(N)=O)[nH]1 + [H] (hydrogen atom),5.177
C-H,CN(C)c1c[c]c(C(N)=O)[nH]1 + [H] (hydrogen atom),5.126
C-C,CN(C)c1cc[c][nH]1 + N[C]=O,4.901
N-H,CN(C)c1ccc(C([NH])=O)[nH]1 + [H] (hydrogen atom),4.643
C-N,C[N]C + NC(=O)c1cc[c][nH]1,4.419
C-N,CN(C)c1ccc([C]=O)[nH]1 + [NH2] (amino radical),4.261
C-H,[CH2]N(C)c1ccc(C(N)=O)[nH]1 + [H] (hydrogen atom),3.993
N-H,CN(C)C1=CC=C(C(N)=O)[N]1 + [H] (hydrogen atom),3.323
C-N,[CH3] (methyl radical) + C[N]c1ccc(C(N)=O)[nH]1,2.706

CS(=O)(=O)c1cccs1 (2-methylsulfonylthiophene)

bond,radicals formed,enthalpy of homolysis (eV)
C-H,CS(=O)(=O)c1cc[c]s1 + [H] (hydrogen atom),5.099
C-H,CS(=O)(=O)c1[c]ccs1 + [H] (hydrogen atom),5.089
C-H,CS(=O)(=O)c1c[c]cs1 + [H] (hydrogen atom),5.031
C-H,[CH2]S(=O)(=O)c1cccs1 + [H] (hydrogen atom),4.508
C-S,C[S](=O)=O + [c]1cccs1,3.742
C-S,[CH3] (methyl radical) + O=[S](=O)c1cccs1,3.149

C=CCOC(=O)c1cccc(NC(C)=O)c1

bond,radicals formed,enthalpy of homolysis (eV)
C-H,C=CCOC(=O)c1[c]ccc(NC(C)=O)c1 + [H] (hydrogen atom),4.958
C-H,C=CCOC(=O)c1[c]c(NC(C)=O)ccc1 + [H] (hydrogen atom),4.955
C-H,C=CCOC(=O)c1cc[c]c(NC(C)=O)c1 + [H] (hydrogen atom),4.915
C-H,C=CCOC(=O)c1c[c]cc(NC(C)=O)c1 + [H] (hydrogen atom),4.894
C-H,[CH]=CCOC(=O)c1cccc(NC(C)=O)c1 + [H] (hydrogen atom),4.825
C-N,C=CCOC(=O)c1c[c]ccc1 + CC([NH])=O,4.781
C-H,C=[C]COC(=O)c1cccc(NC(C)=O)c1 + [H] (hydrogen atom),4.755
C-C,C=CCO[C]=O + CC(=O)Nc1c[c]ccc1,4.679
C-O,C=CC[O] + CC(=O)Nc1cccc([C]=O)c1,4.368
C-C,[CH]=C (vinyl radical) + [CH2]OC(=O)c1cccc(NC(C)=O)c1,4.303
C-H,[CH2]C(=O)Nc1cccc(C(=O)OCC=C)c1 + [H] (hydrogen atom),4.246
N-H,C=CCOC(=O)c1cccc([N]C(C)=O)c1 + [H] (hydrogen atom),4.225
C-C,C=CCOC(=O)c1cccc(N[C]=O)c1 + [CH3] (methyl radical),3.824
C-N,C=CCOC(=O)c1cccc([NH])c1 + C[C]=O (acetyl radical),3.640
C-H,C=C[CH]OC(=O)c1cccc(NC(C)=O)c1 + [H] (hydrogen atom),3.604
C-O,[CH2]C=C (allyl radical) + CC(=O)Nc1cccc(C([O])=O)c1,3.215

CC(Br)CC#N

bond,radicals formed,enthalpy of homolysis (eV)
C-C,[CH2]C(C)Br + [C]#N,5.093
C-H,[CH2]C(Br)CC#N + [H] (hydrogen atom),4.362
C-H,C[C](Br)CC#N + [H] (hydrogen atom),4.260
C-H,CC(Br)[CH]C#N + [H] (hydrogen atom),4.013
C-C,[CH3] (methyl radical) + N#CC[CH]Br,3.960
C-C,C[CH]Br + [CH2]C#N,3.528
C-Br,C[CH]CC#N + [Br] (bromine atom),3.062

CC(=O)Oc1ccc(CCO)o1

bond,radicals formed,enthalpy of homolysis (eV)
C-H,CC(=O)Oc1[c]cc(CCO)o1 + [H] (hydrogen atom),5.251
C-H,CC(=O)Oc1c[c]c(CCO)o1 + [H] (hydrogen atom),5.198
C-C,CC(=O)Oc1cc[c]o1 + [CH2]CO,4.958
O-H,CC(=O)Oc1ccc(CC[O])o1 + [H] (hydrogen atom),4.602
C-O,CC([O])=O + OCCc1cc[c]o1,4.597
C-H,[CH2]C(=O)Oc1ccc(CCO)o1 + [H] (hydrogen atom),4.250
C-O,[CH2]Cc1ccc(OC(C)=O)o1 + [OH] (hydroxyl radical),4.160
C-H,CC(=O)Oc1ccc(C[CH]O)o1 + [H] (hydrogen atom),4.151
C-C,[CH3] (methyl radical) + O=[C]Oc1ccc(CCO)o1,4.144
C-H,CC(=O)Oc1ccc([CH]CO)o1 + [H] (hydrogen atom),3.742
C-C,[CH2]c1ccc(OC(C)=O)o1 + [CH2]O,3.115
C-O,C[C]=O (acetyl radical) + [O]c1ccc(CCO)o1,2.348